Reaction thermochemistry, computed (gas phase, 298.15 K, machine-learned potential, ±4 kJ/mol)

{"reaction": "NC(=O)C1CN(c2ccccc2)CCO1 + ClCl = NC(=O)C1(Cl)CN(c2ccccc2)CCO1 + Cl", "type": "chlorination of a saturated carbon", "delta_h_kj_per_mol": -127.1}
{"reaction": "NC(=O)C1CN(c2ccccc2)CCO1 + O = N + O=C(O)C1CN(c2ccccc2)CCO1", "type": "hydrolysis of the C(=O)-N bond", "delta_h_kj_per_mol": 18.5}
{"reaction": "NC(=O)C1CN(c2ccccc2)CCO1 + C = CC1CN(c2ccccc2)CCO1 + NC=O", "type": "exchange of groups with methane", "delta_h_kj_per_mol": 34.4}
{"reaction": "NC(=O)C1CN(c2ccccc2)CCO1 + O[N+](=O)[O-] = NC(=O)C1CN(c2ccccc2[N+](=O)[O-])CCO1 + O", "type": "nitration of the aromatic ring with nitric acid", "delta_h_kj_per_mol": -107.5}